## Interaction energies (calculated, isolated molecules, molecules kept rigid in the shapes that they have in contact, zero with the same shapes far apart, ±0.004 eV)

### Fc1ccccc1 (fluorobenzene) and CC(C)(C)C (neopentane), C···C

distance (Å): interaction energy (eV)
- 3.50: -0.069
- 3.70: -0.113
- 3.90: -0.122
- 4.10: -0.114
- 4.30: -0.100
- 4.60: -0.077
- 4.90: -0.057
- 5.40: -0.034
- 5.90: -0.020
- 6.90: -0.008
- 7.90: -0.004
- 9.90: -0.001

### [Br-] (bromide) and CC(=O)O (acetic acid), Br···H

- 1.74: -0.458
- 1.94: -0.736
- 2.14: -0.798
- 2.34: -0.763
- 2.54: -0.690
- 2.84: -0.566
- 3.14: -0.455
- 3.64: -0.316
- 4.14: -0.226
- 5.14: -0.125
- 6.14: -0.074
- 8.14: -0.034

### [O-][N+]#CC(F)F and FC(F)F (fluoroform), N···C

- 2.80: -0.063
- 3.00: -0.157
- 3.20: -0.177
- 3.40: -0.166
- 3.60: -0.145
- 3.90: -0.112
- 4.20: -0.085
- 4.70: -0.054
- 5.20: -0.036
- 6.20: -0.017
- 7.20: -0.010
- 9.20: -0.004

### C[S@@](=O)[P@@H]CF and Cc1ccccc1 (toluene), S···C

- 3.06: -0.144
- 3.26: -0.258
- 3.46: -0.284
- 3.66: -0.269
- 3.86: -0.238
- 4.16: -0.186
- 4.46: -0.141
- 4.96: -0.087
- 5.46: -0.054
- 6.46: -0.022
- 7.46: -0.011
- 9.46: -0.003